# Conformers (computed, gas phase, atoms numbered as in the SMILES, hydrogens last, ±0.4 kJ/mol)

## C#C[C@@H]1NO[C@H]2[C@@H](C=O)[C@@H](F)CC[C@@H]21

conformer: shape | relative energy (kJ/mol)
- 1: C6-C7-C8-O9 79°; O5 on C6 equatorial; C8 on C7 axial; F11 on C10 equatorial; C3 on C14 equatorial | 0.0
- 2: C6-C7-C8-O9 -141° | 15.9
- 3: C6-C7-C8-O9 -142° | 21.2

## C=CCC(=O)/C=C/[C@@H](O)CO

- 1: C1-C2-C3-C4 -113°; C2-C3-C4-O5 -108°; C3-C4-C6-C7 -175°; C6-C7-C8-O9 -4°; C7-C8-O9-H20 85°; hydrogen bond O9-H···O11 2.23 Å | 0.0
- 2: C1-C2-C3-C4 115°; C2-C3-C4-O5 108°; C3-C4-C6-C7 -180°; C6-C7-C8-O9 -7°; C7-C8-O9-H20 162°; hydrogen bond O9-H···O11 2.23 Å | 0.9
- 3: C1-C2-C3-C4 117°; C2-C3-C4-O5 92°; C3-C4-C6-C7 -3°; C6-C7-C8-O9 116°; C7-C8-O9-H20 -51° | 1.6
- 4: C1-C2-C3-C4 -123°; C2-C3-C4-O5 -94°; C3-C4-C6-C7 0°; C6-C7-C8-O9 128°; C7-C8-O9-H20 -66° | 2.0
- 5: C1-C2-C3-C4 125°; C2-C3-C4-O5 53°; C3-C4-C6-C7 175°; C6-C7-C8-O9 -9°; C7-C8-O9-H20 -72° | 4.2